Distorted molecules, computed positions (Å), displacements from the relaxed shape (Å), forces (eV/Å, ±0.009) and work on the way back, half of force times distance (eV). Atoms in the order of the SMILES, hydrogens last

# CS(=O)(=O)c1cccc(OP(=O)(O)O)c1

{"atoms": ["C", "S", "O", "O", "C", "C", "C", "C", "C", "O", "P", "O", "O", "O", "C", "H", "H", "H", "H", "H", "H", "H", "H", "H"],
 "positions": [[-2.354, -1.468, -1.671], [-1.155, -0.53, -2.457], [-0.558, -1.431, -3.462], [-1.744, 0.701, -2.957], [0.262, -0.409, -1.375], [1.233, -1.208, -1.597], [2.25, -1.203, -0.501], [2.142, -0.088, 0.366], [1.16, 0.728, 0.538], [0.993, 1.781, 1.59], [-0.117, 1.517, 2.699], [-1.335, 1.192, 2.153], [0.592, 0.479, 3.395], [0.193, 2.948, 3.452], [-0.079, 0.727, -0.579], [-1.958, -2.467, -1.384], [-2.718, -0.771, -0.774], [-3.165, -1.522, -2.535], [1.443, -1.962, -2.226], [3.225, -1.56, -0.523], [2.97, -0.049, 1.277], [-0.245, 0.02, 3.889], [-0.431, 3.612, 3.127], [-0.773, 1.243, -0.5]],
 "displacements": [[-0.006, -0.027, 0.025], [-0.045, 0.044, 0.154], [0.077, 0.008, 0.187], [-0.118, -0.026, -0.039], [0.071, -0.025, 0.053], [-0.064, 0.014, -0.114], [-0.052, -0.13, 0.033], [-0.047, 0.022, -0.097], [0.09, 0.017, 0.049], [-0.008, 0.085, 0.122], [-0.044, -0.044, 0.076], [0.112, -0.129, -0.056], [0.021, 0.032, -0.138], [0.006, 0.065, 0.02], [-0.14, 0.127, -0.126], [-0.009, -0.065, -0.001], [-0.071, 0.066, 0.07], [0.018, 0.054, -0.155], [0.079, -0.001, 0.042], [0.051, 0.15, 0.044], [0.017, -0.065, 0.061], [-0.145, 0.077, -0.11], [0.015, 0.044, -0.079], [0.022, -0.014, -0.075]],
 "forces": [[-2.718, 1.056, 0.897], [2.278, -1.765, -4.837], [-1.311, 0.742, 0.33], [0.532, -0.672, 1.448], [-8.919, 6.751, -0.227], [7.6, -2.304, 5.616], [-2.946, 3.654, -2.321], [5.739, -3.087, 4.13], [-8.722, 5.592, -1.51], [1.702, -1.832, -3.102], [5.209, 8.763, -3.048], [-6.99, -1.128, -1.706], [-0.57, -7.003, 6.959], [-1.534, -1.718, -0.247], [18.773, -11.252, 3.089], [-0.393, 0.919, -0.112], [0.386, -1.941, -1.737], [1.468, -0.071, 2.054], [-0.579, -2.018, -2.786], [1.142, -1.565, -0.382], [-1.957, 0.055, -2.466], [3.244, 0.666, -1.08], [0.184, -0.111, 0.176], [-11.619, 8.267, 0.86]],
 "work": [[-0.005], [0.463], [0.017], [0.051], [0.407], [0.579], [0.199], [0.369], [0.382], [0.274], [0.423], [0.271], [0.598], [0.063], [2.223], [0.028], [0.139], [0.148], [0.08], [0.097], [0.094], [0.15], [0.008], [0.218]]}

Sum of the work: 7.275 eV. Energy above the relaxed shape: 7.390 eV

# O=C=C(CC1CC1)c1ccc(F)cc1

{"atoms": ["O", "C", "C", "C", "C", "C", "C", "C", "C", "C", "C", "F", "C", "C", "H", "H", "H", "H", "H", "H", "H", "H", "H", "H", "H"],
 "positions": [[-0.318, -2.167, -2.083], [-0.123, -1.321, -1.308], [0.098, -0.347, -0.443], [0.651, -0.761, 0.867], [1.171, -2.132, 0.966], [1.176, -2.823, 2.297], [0.136, -3.181, 1.271], [-0.315, 1.025, -0.778], [-0.267, 2.027, 0.195], [-0.659, 3.331, -0.095], [-1.1, 3.625, -1.367], [-1.481, 4.883, -1.655], [-1.161, 2.663, -2.361], [-0.765, 1.37, -2.061], [0.026, -0.493, 1.69], [1.594, -0.034, 1.044], [1.954, -2.418, 0.276], [0.856, -2.25, 3.155], [1.959, -3.539, 2.494], [0.214, -4.137, 0.777], [-0.874, -2.836, 1.441], [0.075, 1.796, 1.193], [-0.622, 4.107, 0.655], [-1.508, 2.93, -3.348], [-0.8, 0.619, -2.841]],
 "displacements": [[0.0, 0.0, 0.0], [0.0, 0.0, 0.0], [0.0, 0.0, 0.0], [-0.086, -0.066, -0.015], [0.0, 0.0, 0.0], [0.0, 0.0, 0.0], [0.0, 0.0, 0.0], [0.0, 0.0, 0.0], [0.0, 0.0, 0.0], [0.0, 0.0, 0.0], [0.0, 0.0, 0.0], [0.0, 0.0, 0.0], [0.0, 0.0, 0.0], [0.0, 0.0, 0.0], [0.0, 0.0, 0.0], [0.0, 0.0, 0.0], [0.0, 0.0, 0.0], [0.0, 0.0, 0.0], [0.0, 0.0, 0.0], [0.0, 0.0, 0.0], [0.0, 0.0, 0.0], [0.0, 0.0, 0.0], [0.0, 0.0, 0.0], [0.0, 0.0, 0.0], [0.0, 0.0, 0.0]],
 "forces": [[0.082, 0.037, 0.044], [-0.192, -0.068, -0.328], [-0.628, -0.313, -0.587], [3.601, 2.977, 0.516], [-0.391, -0.983, -0.014], [-0.078, 0.088, -0.004], [0.061, -0.395, 0.003], [0.082, 0.047, 0.11], [-0.001, -0.03, -0.01], [0.019, -0.01, 0.034], [-0.018, 0.033, -0.013], [0.004, -0.017, -0.002], [0.018, -0.03, 0.017], [0.014, -0.04, -0.018], [-0.824, -0.119, 0.542], [-1.745, -1.284, -0.277], [-0.028, 0.114, -0.021], [0.008, -0.005, 0.01], [0.0, 0.034, -0.028], [-0.015, -0.046, 0.048], [0.035, 0.008, -0.027], [0.015, -0.009, 0.006], [-0.004, -0.006, -0.013], [-0.001, 0.005, -0.007], [-0.009, 0.01, 0.016]],
 "work": [[0.0], [0.0], [0.0], [0.257], [0.0], [0.0], [0.0], [0.0], [0.0], [0.0], [0.0], [0.0], [0.0], [0.0], [0.0], [0.0], [0.0], [0.0], [0.0], [0.0], [0.0], [0.0], [0.0], [0.0], [0.0]]}

Sum of the work: 0.257 eV. Energy above the relaxed shape: 0.281 eV

# CC(C)[C@H]1CC[C@@H]1CN

{"atoms": ["C", "C", "C", "C", "C", "C", "C", "C", "N", "H", "H", "H", "H", "H", "H", "H", "H", "H", "H", "H", "H", "H", "H", "H", "H", "H"],
 "positions": [[-1.473, 1.459, -1.126], [-0.18, 1.622, -0.318], [0.734, 2.639, -0.892], [0.52, 0.227, -0.13], [1.7, 0.112, 0.829], [1.216, -1.299, 1.197], [-0.183, -0.891, 0.618], [-0.887, -1.947, -0.172], [-1.336, -3.148, 0.58], [-2.135, 0.74, -0.663], [-1.962, 2.445, -1.222], [-1.191, 1.097, -2.112], [-0.456, 1.938, 0.716], [0.281, 3.561, -0.95], [1.077, 2.314, -1.905], [1.7, 2.707, -0.319], [0.82, -0.106, -1.113], [2.72, 0.177, 0.458], [1.578, 0.809, 1.645], [1.196, -1.562, 2.261], [1.72, -2.088, 0.611], [-0.834, -0.518, 1.36], [-0.266, -2.354, -0.94], [-1.787, -1.557, -0.688], [-0.546, -3.549, 1.03], [-1.983, -2.853, 1.342]],
 "displacements": [[-0.023, -0.003, -0.001], [-0.002, 0.041, -0.025], [-0.033, 0.025, 0.002], [0.002, -0.014, 0.029], [0.002, -0.009, -0.002], [0.028, -0.015, -0.018], [-0.002, 0.023, 0.017], [0.02, 0.037, 0.017], [0.002, -0.002, -0.005], [0.024, -0.028, 0.012], [-0.019, 0.016, 0.003], [0.023, -0.004, 0.016], [-0.002, 0.028, 0.001], [-0.01, -0.032, 0.009], [0.017, -0.003, -0.002], [0.026, -0.011, -0.021], [-0.003, 0.006, 0.038], [0.01, -0.028, 0.02], [-0.001, -0.017, -0.01], [-0.027, 0.004, -0.004], [0.043, -0.029, -0.011], [0.009, -0.017, -0.011], [-0.019, -0.014, 0.044], [-0.001, 0.006, -0.007], [-0.005, 0.017, -0.017], [-0.014, 0.0, 0.02]],
 "forces": [[0.693, 0.711, 0.073], [-0.526, -1.756, 1.654], [2.893, -1.993, -0.575], [-0.35, 1.946, -0.714], [0.497, -0.116, 0.074], [-0.649, -0.06, 0.601], [1.081, -1.221, -0.824], [-1.615, -0.78, -0.007], [-1.214, 1.259, 0.407], [-0.237, -0.016, 0.068], [0.01, -0.558, -0.047], [-0.224, 0.002, -0.217], [0.067, -0.067, -0.483], [-0.844, 2.14, -0.201], [-0.44, 0.345, 0.459], [-1.009, 0.109, -0.263], [0.089, -0.322, -0.511], [-0.028, 0.183, -0.163], [0.013, 0.146, 0.356], [0.29, -0.063, -0.257], [-0.35, 0.323, 0.194], [-0.642, 0.538, 1.108], [0.694, 0.028, -0.664], [0.44, -0.027, 0.267], [0.651, -0.392, 0.451], [0.71, -0.356, -0.786]],
 "work": [[0.009], [0.056], [0.073], [0.024], [-0.001], [0.014], [0.022], [0.031], [0.003], [0.002], [0.005], [0.004], [0.001], [0.031], [0.005], [0.011], [0.011], [0.004], [0.003], [0.004], [0.013], [0.014], [0.021], [0.001], [0.009], [0.013]]}

Sum of the work: 0.384 eV. Energy above the relaxed shape: 0.378 eV

# NC(=O)CNC(=O)[C@H](N)c1ccc(F)cc1

{"atoms": ["N", "C", "O", "C", "N", "C", "O", "C", "N", "C", "C", "C", "C", "F", "C", "C", "H", "H", "H", "H", "H", "H", "H", "H", "H", "H", "H", "H"],
 "positions": [[-0.779, 3.521, -0.744], [0.489, 3.176, -1.204], [1.517, 3.845, -1.015], [0.533, 1.936, -2.012], [0.202, 0.714, -1.22], [-1.069, 0.329, -1.077], [-2.043, 1.014, -1.514], [-1.323, -0.993, -0.338], [-2.517, -0.809, 0.472], [-0.174, -1.38, 0.572], [0.809, -2.349, 0.147], [1.858, -2.726, 0.856], [2.0, -2.09, 2.13], [3.052, -2.461, 2.931], [1.087, -1.203, 2.632], [-0.01, -0.861, 1.809], [-1.502, 2.895, -0.968], [-0.808, 4.344, -0.192], [1.613, 1.773, -2.356], [-0.123, 1.948, -2.872], [0.923, 0.208, -0.768], [-1.408, -1.735, -1.123], [-2.936, -1.727, 0.695], [-3.239, -0.333, -0.131], [0.667, -2.75, -0.883], [2.628, -3.399, 0.537], [1.236, -0.791, 3.606], [-0.702, -0.125, 2.207]],
 "displacements": [[-0.039, 0.027, 0.016], [-0.006, -0.006, 0.006], [0.03, -0.012, -0.006], [-0.027, 0.046, 0.01], [-0.007, 0.003, 0.035], [0.0, -0.011, -0.013], [-0.025, 0.027, -0.017], [-0.017, -0.01, -0.009], [0.016, 0.017, 0.038], [-0.019, 0.02, 0.018], [0.021, -0.031, 0.049], [-0.022, -0.049, -0.029], [-0.002, 0.01, -0.005], [0.007, -0.02, 0.025], [0.004, -0.017, 0.01], [-0.011, -0.02, -0.015], [0.019, 0.007, -0.011], [0.039, 0.031, -0.001], [0.036, -0.014, 0.028], [0.003, -0.011, -0.005], [-0.008, -0.001, 0.0], [-0.017, -0.012, 0.015], [-0.02, 0.001, 0.021], [-0.032, -0.003, 0.008], [-0.003, 0.017, -0.002], [0.013, -0.007, -0.012], [0.017, -0.027, 0.0], [0.038, 0.016, 0.027]],
 "forces": [[3.401, -0.139, -0.79], [-0.076, 2.11, 0.93], [-1.612, -0.839, -0.064], [2.008, -2.44, -0.327], [-0.711, 1.303, -1.06], [-1.922, 1.227, -0.364], [1.963, -1.4, 0.747], [0.425, 0.49, 0.597], [-1.835, -0.133, -0.952], [1.005, -1.635, -1.178], [-3.199, 0.985, -3.182], [2.102, 0.646, 3.101], [0.647, -1.128, 0.125], [-0.713, 0.292, -0.793], [-0.079, -0.326, -0.996], [0.154, 1.163, 1.836], [-1.345, -0.526, 0.005], [-0.519, 0.328, 0.355], [-1.589, 0.469, 0.399], [-0.173, 0.163, -0.04], [0.555, -0.354, 0.343], [-0.11, -0.341, -0.253], [0.503, 0.658, -0.08], [1.072, -0.478, 0.816], [0.137, 0.169, 0.882], [0.039, -0.286, -0.197], [-0.053, 0.22, 0.355], [-0.08, -0.2, -0.219]],
 "work": [[0.075], [0.003], [0.019], [0.085], [0.014], [0.004], [0.05], [0.009], [0.034], [0.036], [0.127], [0.084], [0.007], [0.015], [0.002], [0.026], [0.015], [0.005], [0.026], [0.001], [0.002], [-0.001], [0.006], [0.013], [0.0], [-0.002], [0.003], [0.006]]}

Sum of the work: 0.664 eV. Energy above the relaxed shape: 0.665 eV